Geometry, computed (isolated molecules, Å, at the energy minimum)

CC(C)[C@@H]([C@H]1CCCSCC1)S(C)(=O)=O, C11H22O2S2

Rotational constants (GHz): 0.748, 0.331, 0.283

37
C11H22O2S2
C -1.87 -1.91 0.50
C -2.15 -0.42 0.29
C -3.37 -0.04 1.12
C -0.91 0.44 0.62
C 0.41 0.05 -0.09
C 1.15 -1.11 0.62
C 2.64 -0.81 0.83
C 3.50 -0.84 -0.42
S 3.03 0.28 -1.77
C 1.53 -0.57 -2.31
C 0.24 -0.15 -1.59
S -1.34 2.17 0.29
C 0.18 3.08 0.19
O -2.03 2.68 1.43
O -1.95 2.25 -1.01
H -2.78 -2.48 0.29
H -1.08 -2.29 -0.15
H -1.59 -2.12 1.53
H -2.39 -0.26 -0.76
H -4.19 -0.72 0.89
H -3.70 0.98 0.93
H -3.15 -0.12 2.19
H -0.74 0.43 1.70
H 1.08 0.90 0.03
H 0.70 -1.29 1.59
H 1.05 -2.04 0.06
H 3.05 -1.54 1.53
H 2.73 0.17 1.32
H 3.54 -1.85 -0.83
H 4.53 -0.56 -0.17
H 1.43 -0.37 -3.38
H 1.71 -1.64 -2.20
H -0.51 -0.91 -1.80
H -0.13 0.78 -2.03
H 0.74 2.82 -0.70
H 0.76 2.92 1.10
H -0.15 4.11 0.14

CC(C)[C@@H](C=O)[C@@H](C)c1cc(C=O)cnn1, C12H16N2O2

Rotational constants (GHz): 1.150, 0.279, 0.261

32
C12H16N2O2
C 2.74 0.56 -1.44
C 1.81 1.58 -0.78
C 1.67 2.82 -1.67
C 0.44 0.97 -0.41
C -0.31 0.61 -1.67
O -0.54 -0.53 -2.02
C 0.52 -0.23 0.54
C 1.36 0.06 1.78
C -0.88 -0.63 0.95
C -1.44 -1.86 0.59
C -2.72 -2.14 1.01
C -3.39 -3.41 0.66
O -4.51 -3.70 1.02
C -3.36 -1.16 1.78
N -2.80 0.00 2.09
N -1.56 0.26 1.67
H 3.70 1.02 -1.68
H 2.31 0.18 -2.36
H 2.94 -0.29 -0.78
H 2.27 1.91 0.16
H 1.34 2.56 -2.67
H 0.96 3.53 -1.25
H 2.63 3.32 -1.76
H -0.14 1.76 0.08
H -0.65 1.45 -2.29
H 0.95 -1.07 -0.00
H 0.98 0.94 2.30
H 1.31 -0.79 2.47
H 2.40 0.22 1.53
H -0.88 -2.56 -0.03
H -2.79 -4.10 0.04
H -4.36 -1.32 2.14

CC(C)[C@@H](C=O)[C@H](C)c1cc(C=O)cnn1, C12H16N2O2

Rotational constants (GHz): 0.857, 0.306, 0.304

32
C12H16N2O2
C -1.26 -1.68 -1.02
C -1.50 -0.18 -0.97
C -2.78 0.18 -1.72
C -1.50 0.38 0.47
C -2.69 -0.18 1.21
O -2.64 -1.07 2.03
C -0.20 0.10 1.25
C -0.18 0.87 2.57
C 1.01 0.48 0.44
C 2.07 -0.40 0.24
C 3.15 0.06 -0.49
C 4.33 -0.80 -0.76
O 4.43 -1.94 -0.38
C 3.09 1.37 -0.96
N 2.06 2.18 -0.75
N 1.02 1.73 -0.05
H -2.03 -2.23 -0.47
H -0.29 -1.96 -0.61
H -1.28 -2.03 -2.06
H -0.67 0.32 -1.49
H -3.00 1.25 -1.64
H -2.68 -0.06 -2.78
H -3.64 -0.37 -1.34
H -1.64 1.46 0.40
H -3.67 0.27 0.95
H -0.15 -0.97 1.46
H -0.21 1.94 2.38
H -1.02 0.58 3.19
H 0.74 0.65 3.12
H 2.06 -1.41 0.64
H 5.14 -0.32 -1.35
H 3.90 1.79 -1.54

CC(C)[C@@H](CB(O)O)[C@H](CO)c1nnnn1C=O, C9H17BN4O4

Rotational constants (GHz): 0.567, 0.296, 0.264

35
C9H17BN4O4
C -1.36 -0.62 2.10
C -1.19 -1.11 0.66
C -2.49 -1.70 0.14
C -0.65 -0.02 -0.29
C -1.49 1.26 -0.28
B -1.46 2.15 -1.58
O -1.59 3.50 -1.44
O -1.36 1.66 -2.85
C 0.83 0.29 0.02
C 1.43 1.38 -0.85
O 2.79 1.50 -0.46
C 1.66 -0.94 -0.18
N 1.70 -1.65 -1.27
N 2.62 -2.64 -1.06
N 3.14 -2.55 0.11
N 2.55 -1.48 0.70
C 2.92 -1.15 2.02
O 2.39 -0.30 2.67
H -2.12 0.17 2.15
H -1.70 -1.44 2.73
H -0.44 -0.23 2.52
H -0.46 -1.92 0.67
H -3.30 -0.97 0.14
H -2.38 -2.08 -0.88
H -2.81 -2.53 0.77
H -0.67 -0.47 -1.29
H -1.24 1.87 0.59
H -2.55 0.99 -0.14
H -1.61 3.94 -2.30
H -1.27 0.70 -2.89
H 0.92 0.61 1.06
H 0.90 2.32 -0.68
H 1.35 1.10 -1.91
H 3.22 2.13 -1.04
H 3.74 -1.79 2.35

CC(C)[C@@H](CC(=O)[C@]12CC[C@H]1CC2)[C@@H]1CN(C(C)C)CS1, C18H31NOS

Rotational constants (GHz): 0.412, 0.186, 0.154

52
C18H31NOS
C 1.22 -1.84 -2.85
C 1.86 -1.07 -1.70
C 2.84 -0.03 -2.24
C 0.83 -0.43 -0.75
C -0.16 0.48 -1.50
C -0.66 1.66 -0.69
O -1.81 1.75 -0.32
C 0.33 2.73 -0.34
C 0.94 2.66 1.10
C 0.26 4.00 1.46
C -0.12 4.20 -0.02
C 1.05 4.70 -0.90
C 1.33 3.26 -1.40
C 0.05 -1.50 0.04
C -0.89 -0.94 1.12
N -1.20 -1.99 2.08
C -2.08 -3.06 1.56
C -2.59 -3.89 2.72
C -3.27 -2.48 0.80
C 0.08 -2.49 2.48
S 1.15 -2.63 0.96
H 0.56 -2.63 -2.49
H 1.99 -2.31 -3.46
H 0.64 -1.18 -3.50
H 2.44 -1.77 -1.10
H 3.32 0.51 -1.42
H 3.62 -0.52 -2.82
H 2.35 0.70 -2.88
H 1.39 0.16 -0.02
H -1.04 -0.09 -1.83
H 0.33 0.89 -2.39
H 2.03 2.67 1.09
H 0.60 1.81 1.69
H -0.62 3.85 2.08
H 0.89 4.77 1.90
H -1.11 4.55 -0.26
H 1.86 5.14 -0.33
H 0.77 5.40 -1.69
H 2.35 2.89 -1.33
H 0.96 3.11 -2.41
H -0.53 -2.10 -0.67
H -0.35 -0.16 1.67
H -1.78 -0.50 0.70
H -1.51 -3.71 0.88
H -3.22 -3.28 3.37
H -3.20 -4.72 2.35
H -1.79 -4.31 3.32
H -3.97 -3.28 0.57
H -2.98 -2.02 -0.14
H -3.78 -1.74 1.41
H 0.02 -3.47 2.95
H 0.56 -1.79 3.16